Proton affinities, calculated (gas phase, 298.15 K, machine-learned potential, ±0.5 kcal/mol)

Nc1ccc(C(=O)O)nn1:

{"ion_formed": "Nc1ccc(C(=O)O)[nH+]n1", "atom": "N", "proton_affinity_kcal_per_mol": 221.3}
{"ion_formed": "Nc1ccc(C(=O)O)n[nH+]1", "atom": "N", "proton_affinity_kcal_per_mol": 217.5}
{"ion_formed": "Nc1ccc(C(O)=[OH+])nn1", "atom": "O", "proton_affinity_kcal_per_mol": 205.6}
{"ion_formed": "[NH3+]c1ccc(C(=O)O)nn1", "atom": "N", "proton_affinity_kcal_per_mol": 192.2}

Nc1ccc(C2CC2)nn1:

{"ion_formed": "Nc1ccc(C2CC2)[nH+]n1", "atom": "N", "proton_affinity_kcal_per_mol": 232.9}
{"ion_formed": "Nc1ccc(C2CC2)n[nH+]1", "atom": "N", "proton_affinity_kcal_per_mol": 230.6}
{"ion_formed": "[NH3+]c1ccc(C2CC2)nn1", "atom": "N", "proton_affinity_kcal_per_mol": 206.1}

Nc1ccc(C=O)nn1:

{"ion_formed": "Nc1ccc(C=O)[nH+]n1", "atom": "N", "proton_affinity_kcal_per_mol": 220.0}
{"ion_formed": "Nc1ccc(C=O)n[nH+]1", "atom": "N", "proton_affinity_kcal_per_mol": 219.0}
{"ion_formed": "Nc1ccc(C=[OH+])nn1", "atom": "O", "proton_affinity_kcal_per_mol": 206.0}
{"ion_formed": "[NH3+]c1ccc(C=O)nn1", "atom": "N", "proton_affinity_kcal_per_mol": 194.1}

Nc1ccc(CO)nn1:

{"ion_formed": "Nc1ccc(CO)[nH+]n1", "atom": "N", "proton_affinity_kcal_per_mol": 231.8}
{"ion_formed": "Nc1ccc(CO)n[nH+]1", "atom": "N", "proton_affinity_kcal_per_mol": 227.2}
{"ion_formed": "[NH3+]c1ccc(CO)nn1", "atom": "N", "proton_affinity_kcal_per_mol": 202.9}

Nc1ccc(Cc2ccccc2)nn1:

{"ion_formed": "Nc1ccc(Cc2ccccc2)[nH+]n1", "atom": "N", "proton_affinity_kcal_per_mol": 235.7}
{"ion_formed": "Nc1ccc(Cc2ccccc2)n[nH+]1", "atom": "N", "proton_affinity_kcal_per_mol": 231.1}
{"ion_formed": "[NH3+]c1ccc(Cc2ccccc2)nn1", "atom": "N", "proton_affinity_kcal_per_mol": 205.1}

Nc1ccc(Cl)nn1:

{"ion_formed": "Nc1ccc(Cl)[nH+]n1", "atom": "N", "proton_affinity_kcal_per_mol": 221.3}
{"ion_formed": "Nc1ccc(Cl)n[nH+]1", "atom": "N", "proton_affinity_kcal_per_mol": 221.1}
{"ion_formed": "[NH3+]c1ccc(Cl)nn1", "atom": "N", "proton_affinity_kcal_per_mol": 197.3}